Computed conformers (isolated molecules, atoms numbered as in the SMILES, hydrogens last, ±0.4 kJ/mol)

**N[C@@]12CCCC[C@H](C(F)(F)F)[C@@H]1CCO[C@H]2OC(=O)n1cccn1**

{"conformer": "1", "shape": "H25-N1-C2-C3 61°; C6-C7-C8-F9 54°; O15-C16-O17-C18 -125°; C16-O17-C18-O19 -4°; O17-C18-N20-C21 180°; N1 on C2 equatorial; C3 on C2 axial; C7 on C12 equatorial; O17 on C16 axial", "delta_e_kj_per_mol": 0.00}
{"conformer": "2", "shape": "H25-N1-C2-C3 -170°; C6-C7-C8-F9 -67°; O15-C16-O17-C18 -88°; C16-O17-C18-O19 -1°; O17-C18-N20-C21 -180°; N1 on C2 equatorial; C3 on C2 axial; C7 on C12 equatorial; O17 on C16 axial", "delta_e_kj_per_mol": 4.04}
{"conformer": "3", "shape": "H25-N1-C2-C3 53°; C6-C7-C8-F9 54°; O15-C16-O17-C18 -84°; C16-O17-C18-O19 -5°; O17-C18-N20-C21 0°; N1 on C2 equatorial; C3 on C2 axial; C7 on C12 equatorial; O17 on C16 axial", "delta_e_kj_per_mol": 7.77}
{"conformer": "4", "shape": "H25-N1-C2-C3 58°; C6-C7-C8-F9 174°; O15-C16-O17-C18 -59°; C16-O17-C18-O19 122°; O17-C18-N20-C21 172°; N1 on C2 equatorial; C3 on C2 axial; C7 on C12 equatorial; O17 on C16 axial", "delta_e_kj_per_mol": 18.95}

**N[C@@]12CCCC[C@@H]1[C@@H](Cl)CCC2**

{"conformer": "1", "shape": "H13-N1-C2-C3 177°; N1 on C2 axial; C12 on C2 equatorial; C8 on C7 axial; N1 on C2 equatorial; C3 on C2 axial; C6 on C7 equatorial; Cl9 on C8 equatorial", "delta_e_kj_per_mol": 0.00}
{"conformer": "2", "shape": "H13-N1-C2-C3 -58°; N1 on C2 equatorial; C12 on C2 axial; C8 on C7 equatorial; N1 on C2 axial; C3 on C2 equatorial; C6 on C7 axial; Cl9 on C8 axial", "delta_e_kj_per_mol": 5.34}
{"conformer": "3", "shape": "H13-N1-C2-C3 44°; N1 on C2 equatorial; C12 on C2 axial; C8 on C7 equatorial; N1 on C2 axial; C3 on C2 equatorial; C6 on C7 axial; Cl9 on C8 axial", "delta_e_kj_per_mol": 13.25}
{"conformer": "4", "shape": "H13-N1-C2-C3 -172°", "delta_e_kj_per_mol": 22.36}
{"conformer": "5", "shape": "H13-N1-C2-C3 -52°", "delta_e_kj_per_mol": 25.71}

**N[C@@]12CCCC[C@@H]1[C@H](Cl)CCC2**

{"conformer": "1", "shape": "H13-N1-C2-C3 -56°; N1 on C2 equatorial; C12 on C2 axial; C8 on C7 equatorial; N1 on C2 axial; C3 on C2 equatorial; C6 on C7 axial; Cl9 on C8 equatorial", "delta_e_kj_per_mol": 0.00}
{"conformer": "2", "shape": "H13-N1-C2-C3 179°; N1 on C2 equatorial; C12 on C2 axial; C8 on C7 equatorial; N1 on C2 axial; C3 on C2 equatorial; C6 on C7 axial; Cl9 on C8 equatorial", "delta_e_kj_per_mol": 5.22}
{"conformer": "3", "shape": "H13-N1-C2-C3 172°; N1 on C2 axial; C12 on C2 equatorial; C8 on C7 axial; N1 on C2 equatorial; C3 on C2 axial; C6 on C7 equatorial; Cl9 on C8 axial", "delta_e_kj_per_mol": 19.39}

**N[C@@]12CCCC[C@H]1[C@@H](Cl)CCC2**

{"conformer": "1", "shape": "H13-N1-C2-C3 63°", "delta_e_kj_per_mol": 0.00}
{"conformer": "2", "shape": "H13-N1-C2-C3 -68°", "delta_e_kj_per_mol": 4.06}
{"conformer": "3", "shape": "H13-N1-C2-C3 -72°", "delta_e_kj_per_mol": 12.17}
{"conformer": "4", "shape": "H13-N1-C2-C3 48°", "delta_e_kj_per_mol": 27.23}
{"conformer": "5", "shape": "H13-N1-C2-C3 176°", "delta_e_kj_per_mol": 32.09}

**N[C@@]12CCCC[C@H]1[C@H](Cl)CCC2**

{"conformer": "1", "shape": "H13-N1-C2-C3 62°; N1 on C2 axial; C12 on C2 equatorial; C8 on C7 equatorial; N1 on C2 axial; C3 on C2 equatorial; C6 on C7 equatorial; Cl9 on C8 equatorial", "delta_e_kj_per_mol": 0.00}
{"conformer": "2", "shape": "H13-N1-C2-C3 -62°; N1 on C2 axial; C12 on C2 equatorial; C8 on C7 equatorial; N1 on C2 axial; C3 on C2 equatorial; C6 on C7 equatorial; Cl9 on C8 equatorial", "delta_e_kj_per_mol": 4.53}
{"conformer": "3", "shape": "H13-N1-C2-C3 62°", "delta_e_kj_per_mol": 25.88}
{"conformer": "4", "shape": "H13-N1-C2-C3 -68°", "delta_e_kj_per_mol": 29.70}

**N[C@@]12CCCC[C@@H]1OCC[C@@H]2Cl**

{"conformer": "1", "shape": "H13-N1-C2-C3 -47°; N1 on C2 axial; C11 on C2 equatorial; O8 on C7 axial; N1 on C2 equatorial; C3 on C2 axial; C6 on C7 equatorial; Cl12 on C11 equatorial", "delta_e_kj_per_mol": 0.00}
{"conformer": "2", "shape": "H13-N1-C2-C3 -174°; N1 on C2 axial; C11 on C2 equatorial; O8 on C7 axial; N1 on C2 equatorial; C3 on C2 axial; C6 on C7 equatorial; Cl12 on C11 equatorial", "delta_e_kj_per_mol": 10.91}
{"conformer": "3", "shape": "H13-N1-C2-C3 -159°; N1 on C2 equatorial; C11 on C2 axial; O8 on C7 equatorial; N1 on C2 axial; C3 on C2 equatorial; C6 on C7 axial; Cl12 on C11 axial", "delta_e_kj_per_mol": 26.42}